Tautomers (computed, gas phase, 298.15 K, ±1.5 to 3 kJ/mol):

tautomer A: tautomer B, ΔH (A to B) (kJ/mol), ΔG (A to B) (kJ/mol)
- N#Cc1cc(Cc2ccccc2)n[nH]1: N#Cc1cc(Cc2ccccc2)[nH]n1, -5.6, -5.1
- CC(=O)Nc1ccc(F)o1: C=C(O)N=C1CC=C(F)O1, 106.8, 110.3
- CC(=O)Nc1ccc(F)o1: C=C(O)Nc1ccc(F)o1, 103.0, 103.5
- CC(=O)Nc1ccc(F)o1: CC(O)=Nc1ccc(F)o1, 27.9, 31.5
- CC(=O)Nc1ccc(F)o1: CC(=O)N=C1CC=C(F)O1, 33.8, 36.7
- CC(=O)c1cccc(C(C)(C)C)n1: C=C(O)c1cccc(C(C)(C)C)n1, 34.6, 37.7
- CON=CC1(C#Cc2cn[nH]n2)CCC(F)NC1: CON=CC1(C#Cc2c[nH]nn2)CCC(F)NC1, 19.4, 17.8
- CON=CC1(C#Cc2cn[nH]n2)CCC(F)NC1: CON=CC1(C#Cc2cnn[nH]2)CCC(F)NC1, 6.9, 5.4
- CC(C)CC#CC[N+](=O)[O-]: CC(C)CC#CC=[N+]([O-])O, 27.9, 28.2
- CC(=O)c1cccc(S(=O)(=O)NCC#N)c1: C=C(O)c1cccc(S(=O)(=O)NCC#N)c1, 51.2, 52.1
- O=C(O)CNC(=O)CCl: OC(O)=CN=C(O)CCl, 134.8, 137.4
- O=C(O)CNC(=O)CCl: O=C(O)CN=C(O)CCl, 65.7, 69.8
- O=C(O)CNC(=O)CCl: O=C(O)CNC(O)=CCl, 96.6, 98.7
- O=C(O)CNC(=O)CCl: O=C(CCl)NC=C(O)O, 81.2, 86.3
- CC(=O)NC1CCC(C2CC2)CC1: CC(O)=NC1CCC(C2CC2)CC1, 53.8, 55.6
- CC(=O)NC1CCC(C2CC2)CC1: C=C(O)NC1CCC(C2CC2)CC1, 112.1, 116.6
- CCOC(=O)CCN: CCOC(O)=CCN, 97.0, 97.7
- CC(=O)NC1CCC(c2ccc(F)cc2)C1: C=C(O)NC1CCC(c2ccc(F)cc2)C1, 101.8, 104.7
- CC(=O)NC1CCC(c2ccc(F)cc2)C1: CC(O)=NC1CCC(c2ccc(F)cc2)C1, 49.0, 50.4
- COCC(=O)CC(=O)N=[N+]=[N-]: COC=C(O)C=C(O)N=[N+]=[N-], 79.8, 80.2
- COCC(=O)CC(=O)N=[N+]=[N-]: COC=C(O)CC(=O)N=[N+]=[N-], 32.7, 31.4
- COCC(=O)CC(=O)N=[N+]=[N-]: COCC(O)=CC(=O)N=[N+]=[N-], -10.5, -8.0
- COCC(=O)CC(=O)N=[N+]=[N-]: COCC(=O)C=C(O)N=[N+]=[N-], 12.1, 14.8
- CS(=O)C(CC=O)CCc1ccccc1: CS(=O)C(C=CO)CCc1ccccc1, 27.5, 27.6